**Calculated electron affinities of radicals (isolated molecules, 298.15 K, from a machine-learned potential, ±0.5 kcal/mol)**

radical: anion; electron affinity (kcal/mol)
C#C[C](O)C(=O)OCF: C#C[C-](O)C(=O)OCF; 47.6
C#CC([O])C(=O)OCF: C#CC([O-])C(=O)OCF; 69.8
[C]#CC(O)C(=O)OCF: [C-]#CC(O)C(=O)OCF; 83.6